## Geometry, calculated (gas phase, Å, at the energy minimum)

18
C6H9FOS
C 2.81 0.83 -0.16
O 1.16 0.81 1.90
S 1.33 1.51 0.60
H -1.92 1.76 -0.04
C -2.57 -1.27 0.48
H 0.57 -1.20 0.45
H 0.44 1.09 -1.57
C -0.03 -0.79 -0.36
C -1.45 -0.42 0.02
H -2.33 -1.75 1.42
C 0.17 0.75 -0.57
C -1.28 0.89 -0.16
H 0.09 -1.38 -1.27
H -3.48 -0.68 0.59
H 2.94 1.26 -1.15
F -2.82 -2.27 -0.46
H 3.64 1.11 0.48
H 2.72 -0.25 -0.20

Structure: C[S@](=O)[C@@H]1C=C(CF)C1

28
C12H14OS
H 2.79 -1.65 -3.60
H -0.72 4.79 0.62
H -1.02 3.95 2.93
C -1.23 -0.49 1.55
C -1.07 0.99 1.27
H -0.84 0.78 -0.86
C 2.50 -2.01 -2.62
H -0.63 3.19 -1.27
C -0.82 3.73 0.80
C -0.98 3.26 2.10
H 1.03 -3.46 -0.73
H 2.84 -3.04 -2.48
O 0.31 -0.53 -2.61
H -1.23 1.53 3.34
S 0.70 -1.96 -2.56
C -1.10 1.90 2.33
C 0.56 -2.48 -0.82
C -0.89 1.47 -0.03
H -0.89 -0.70 2.56
C 0.97 -1.37 0.20
H 1.66 -1.71 0.97
C -0.84 -2.31 -0.28
H 2.90 -1.36 -1.84
H 1.34 -0.45 -0.26
C -0.50 -1.35 0.58
C -0.77 2.83 -0.26
H -1.78 -2.78 -0.55
H -2.29 -0.76 1.51

Structure: C[S@](=O)[C@@H]1C=C(Cc2ccccc2)C1

15
C5H8OS
H 0.28 -1.32 1.90
C -0.77 2.06 -0.57
C 0.45 -1.95 1.04
H 1.50 -1.97 0.76
C -0.30 1.18 -1.48
C -0.24 1.29 0.62
H 0.53 1.77 1.21
S -0.50 -1.34 -0.36
H -1.01 0.88 1.29
C 0.30 0.27 -0.43
H 1.38 0.11 -0.47
H -1.32 2.98 -0.65
H 0.10 -2.96 1.24
O -0.05 -2.11 -1.55
H -0.33 1.11 -2.55

Structure: C[S@](=O)[C@H]1C=CC1